Distorted molecules: calculated positions (Å) and forces (meV/Å, ±9); atoms in the order of the SMILES, hydrogens last

**CS(=O)(=O)/C=C\C(=O)OCc1ccc(N)cc1**

Energy above the relaxed shape: 479 meV

atom x y z Fx Fy Fz
C1 1.728 -1.537 0.262 74 -222 72
S2 2.274 -1.378 -1.406 2807 -4164 -1234
O3 3.114 -2.659 -1.773 -2970 4667 1409
O4 1.158 -0.994 -2.220 -50 -88 -114
C5 3.442 -0.046 -1.359 205 -157 -30
C6 3.146 1.244 -1.513 -92 -39 4
C7 1.778 1.812 -1.692 -1 8 9
O8 1.490 2.542 -2.602 -3 12 -15
O9 0.956 1.437 -0.711 19 -8 -12
C10 -0.443 1.775 -0.916 -20 13 12
C11 -1.242 0.939 0.025 -11 11 28
C12 -1.632 -0.350 -0.336 4 -3 -12
C13 -2.335 -1.155 0.546 -9 -11 11
C14 -2.668 -0.687 1.821 -17 -21 8
N15 -3.325 -1.514 2.730 -2 -25 -41
C16 -2.279 0.603 2.188 1 -12 -18
C17 -1.576 1.401 1.296 23 11 -14
H18 1.218 -0.625 0.557 18 32 -73
H19 2.589 -1.749 0.890 -4 -6 -18
H20 1.041 -2.382 0.266 24 11 -6
H21 4.463 -0.391 -1.281 -10 -25 -1
H22 3.949 1.967 -1.581 6 -23 4
H23 -0.684 1.567 -1.955 0 0 -7
H24 -0.567 2.840 -0.730 5 -7 -2
H25 -1.366 -0.730 -1.315 -3 -3 -3
H26 -2.632 -2.153 0.251 2 -4 -2
H27 -3.835 -1.029 3.447 -7 8 9
H28 -3.878 -2.243 2.309 22 28 16
H29 -2.528 0.977 3.172 -4 13 19
H30 -1.283 2.399 1.595 -5 3 -1

**C[S@](=O)c1ccnc(-c2ccccc2)n1**

Energy above the relaxed shape: 7524 meV

atom x y z Fx Fy Fz
C1 -0.131 -1.762 -3.268 -2324 -2048 1434
S2 1.382 -1.068 -3.228 -4204 8875 2842
O3 2.249 -2.078 -3.407 7548 -8200 -2640
C4 1.416 -0.956 -1.399 3274 -1810 -2028
C5 2.503 -1.667 -0.769 -7899 5768 5322
C6 2.232 -1.357 0.713 8777 -5935 -1773
N7 1.406 -0.623 1.339 -419 -522 816
C8 0.542 -0.164 0.501 -3914 5585 -1225
C9 -0.464 0.910 1.036 6670 -4911 7394
C10 -1.310 1.502 0.345 -6885 5003 -3695
C11 -2.349 2.380 0.989 1657 359 2975
C12 -2.438 2.645 2.418 14364 -10647 -10476
C13 -1.385 1.810 3.119 -5004 4061 2397
C14 -0.390 1.132 2.708 2152 -3173 -7965
N15 0.546 -0.213 -0.841 -1669 471 1941
H16 -0.455 -1.929 -4.206 -37 -729 -4006
H17 -1.030 -1.290 -3.004 -646 1371 1702
H18 -0.078 -2.762 -2.849 69 -43 527
H19 3.171 -2.204 -1.247 3266 -2619 -1646
H20 3.143 -1.918 1.357 -2628 1639 -1187
H21 -1.420 1.455 -0.767 362 -341 1132
H22 -2.908 2.975 0.334 -1109 461 -896
H23 -3.130 3.037 2.760 -11197 6856 6268
H24 -1.552 1.855 4.148 100 124 1917
H25 0.377 0.473 3.084 -302 406 867

**CC(=O)OCC[C@H](Cl)OC(F)(F)F**

Energy above the relaxed shape: 9224 meV

atom x y z Fx Fy Fz
C1 1.541 -0.797 -2.716 -4236 -2403 8165
C2 0.663 0.222 -2.066 -1959 -2055 -1644
O3 0.653 1.282 -2.511 895 5877 -1299
O4 -0.497 -0.014 -1.220 13534 -14795 -8718
C5 -0.884 0.991 -0.723 -14107 -1301 2354
C6 -1.650 0.140 0.314 -8209 4224 2471
C7 -1.015 -0.450 1.389 5963 -1024 3972
Cl8 -1.853 -1.173 2.710 -2045 -253 758
O9 -0.194 0.677 2.073 -2832 -1072 -2618
C10 1.098 0.376 2.371 -8760 -1904 1213
F11 1.016 -0.606 3.194 1537 -3270 2199
F12 1.740 0.127 1.388 5140 -2608 -6716
F13 1.477 1.368 2.911 4337 7407 4712
H14 2.176 -0.649 -3.407 4174 2591 -4773
H15 0.882 -1.540 -3.020 -1089 -1780 -493
H16 2.034 -1.170 -1.815 517 -831 -379
H17 -1.671 1.173 -1.351 -2446 3553 -1264
H18 -0.483 1.636 -0.260 6636 8732 5267
H19 -2.510 -0.497 0.115 759 -1023 -2149
H20 -2.557 0.748 0.831 2172 281 -156
H21 -0.354 -1.360 1.240 21 1652 -902

**C=C(C)/C=C/Oc1ccccc1**

Energy above the relaxed shape: 7863 meV

atom x y z Fx Fy Fz
C1 1.189 3.631 2.285 116 2917 -8228
C2 1.042 2.856 1.083 -622 -3400 9479
C3 1.023 3.235 -0.280 -3107 3569 3338
C4 0.728 1.366 1.549 72 -1218 -8335
C5 0.563 0.363 0.428 1033 14 15470
O6 0.468 -1.000 0.838 1381 2526 521
C7 -0.209 -1.788 0.019 -4975 12645 -1292
C8 -0.107 -2.972 -0.084 7125 -14285 3991
C9 -0.703 -3.963 -0.836 383 -2399 -2059
C10 -1.603 -3.561 -1.738 -595 5818 804
C11 -1.886 -1.984 -1.662 -4421 -3498 -2947
C12 -1.344 -1.162 -0.761 3615 -7356 208
H13 1.092 3.300 3.245 -121 -778 2148
H14 1.306 4.786 1.941 -110 -2505 1751
H15 1.746 2.801 -0.725 5212 -2529 -3556
H16 0.127 2.847 -0.625 -1949 17 -1329
H17 1.107 4.304 -0.143 -157 473 -1398
H18 0.659 1.002 2.526 111 -111 1362
H19 0.522 0.562 -0.460 -307 1986 -9745
H20 0.934 -3.514 0.732 -3075 1789 -2391
H21 -0.274 -5.008 -0.977 -628 1484 951
H22 -2.056 -4.088 -2.508 -718 -1019 -1015
H23 -2.908 -1.636 -2.335 3266 -796 1847
H24 -1.559 -0.238 -0.767 -1527 6655 425